Computed conformers (gas phase, atoms numbered as in the SMILES, hydrogens last, machine-learned potential, ±0.4 kJ/mol)

CC(=O)NC[C@@H](CC#N)N=O

| conformer | shape | energy above the lowest (kJ/mol) |
| --- | --- | --- |
| 1 | C1-C2-N4-C5 175°; C2-N4-C5-C6 -71°; N4-C5-C6-C7 172°; C5-C6-C7-C8 51°; C5-C6-N10-O11 94° | 0.00 |
| 2 | C1-C2-N4-C5 -177°; C2-N4-C5-C6 92°; N4-C5-C6-C7 -49°; C5-C6-C7-C8 72°; C5-C6-N10-O11 139° | 1.45 |
| 3 | C1-C2-N4-C5 -180°; C2-N4-C5-C6 96°; N4-C5-C6-C7 -54°; C5-C6-C7-C8 -174°; C5-C6-N10-O11 117° | 1.82 |
| 4 | C1-C2-N4-C5 174°; C2-N4-C5-C6 -75°; N4-C5-C6-C7 173°; C5-C6-C7-C8 -180°; C5-C6-N10-O11 99° | 1.84 |
| 5 | C1-C2-N4-C5 175°; C2-N4-C5-C6 -72°; N4-C5-C6-C7 -180°; C5-C6-C7-C8 -58°; C5-C6-N10-O11 97° | 3.01 |

CC[C@@H]1C[C@@H](C(N)=O)OC1=O

| conformer | shape | energy above the lowest (kJ/mol) |
| --- | --- | --- |
| 1 | C1-C2-C3-C4 -65°; C4-C5-C6-N7 124°; C5-C6-N7-H21 175° | 0.00 |
| 2 | C1-C2-C3-C4 -170°; C4-C5-C6-N7 125°; C5-C6-N7-H21 175° | 2.71 |
| 3 | C1-C2-C3-C4 -74°; C4-C5-C6-N7 113°; C5-C6-N7-H21 178° | 4.91 |
| 4 | C1-C2-C3-C4 56°; C4-C5-C6-N7 114°; C5-C6-N7-H21 8° | 5.27 |

CC[C@@H]1C[C@H](C(N)=O)OC1=O

| conformer | shape | energy above the lowest (kJ/mol) |
| --- | --- | --- |
| 1 | C1-C2-C3-C4 -65°; C4-C5-C6-N7 -110°; C5-C6-N7-H21 -178° | 0.00 |
| 2 | C1-C2-C3-C4 58°; C4-C5-C6-N7 -112°; C5-C6-N7-H21 -179° | 1.79 |
| 3 | C1-C2-C3-C4 -169°; C4-C5-C6-N7 -112°; C5-C6-N7-H21 -7° | 2.50 |
| 4 | C1-C2-C3-C4 -177°; C4-C5-C6-N7 -129°; C5-C6-N7-H21 -2° | 2.85 |

Nc1ccc(CC(=O)/N=C\S)cc1

| conformer | shape | energy above the lowest (kJ/mol) |
| --- | --- | --- |
| 1 | H14-N1-C2-C3 -27°; C4-C5-C6-C7 94°; C5-C6-C7-O8 102°; C6-C7-N9-C10 111°; N9-C10-S11-H21 5° | 0.00 |
| 2 | H14-N1-C2-C3 -156°; C4-C5-C6-C7 -95°; C5-C6-C7-O8 -100°; C6-C7-N9-C10 -110°; N9-C10-S11-H21 -4° | 0.16 |
| 3 | H14-N1-C2-C3 -26°; C4-C5-C6-C7 -77°; C5-C6-C7-O8 109°; C6-C7-N9-C10 119°; N9-C10-S11-H21 -166° | 5.60 |

C#Cc1cnc(C(=O)N(C#Cn2cccc2)C(=O)O)cc1C#N

| conformer | shape | energy above the lowest (kJ/mol) |
| --- | --- | --- |
| 1 | N5-C6-C7-O8 132°; C6-C7-N9-C10 -12°; C7-N9-C17-O18 -178°; N9-C17-O19-H30 4°; hydrogen bond O19-H···O8 1.65 Å | 0.00 |
| 2 | N5-C6-C7-O8 131°; C6-C7-N9-C10 -12°; C7-N9-C17-O18 -178°; N9-C17-O19-H30 3°; hydrogen bond O19-H···O8 1.65 Å | 0.03 |
| 3 | N5-C6-C7-O8 58°; C6-C7-N9-C10 9°; C7-N9-C17-O18 178°; N9-C17-O19-H30 -2°; hydrogen bond O19-H···O8 1.65 Å | 4.59 |
| 4 | N5-C6-C7-O8 -141°; C6-C7-N9-C10 -154°; C7-N9-C17-O18 12°; N9-C17-O19-H30 -177° | 8.41 |

C#CC/C(=C/C=C)C(=O)OC(C)=O

| conformer | shape | energy above the lowest (kJ/mol) |
| --- | --- | --- |
| 1 | C2-C3-C4-C5 0°; C4-C5-C6-C7 -179°; C3-C4-C8-O9 179°; C4-C8-O10-C11 -171°; C8-O10-C11-C12 43° | 0.00 |
| 2 | C2-C3-C4-C5 -1°; C4-C5-C6-C7 -179°; C3-C4-C8-O9 2°; C4-C8-O10-C11 168°; C8-O10-C11-C12 -38° | 0.96 |
| 3 | C2-C3-C4-C5 -119°; C4-C5-C6-C7 180°; C3-C4-C8-O9 -171°; C4-C8-O10-C11 -134°; C8-O10-C11-C12 -171° | 2.58 |
| 4 | C2-C3-C4-C5 112°; C4-C5-C6-C7 180°; C3-C4-C8-O9 -18°; C4-C8-O10-C11 -149°; C8-O10-C11-C12 -158° | 10.71 |
| 5 | C2-C3-C4-C5 95°; C4-C5-C6-C7 -176°; C3-C4-C8-O9 21°; C4-C8-O10-C11 75°; C8-O10-C11-C12 -178° | 10.95 |